# Geometry, calculated (isolated molecules, Å, at the energy minimum)

37
C11H21NO3S
N 0.35 0.86 -0.06
H -3.03 0.63 -0.05
H 3.01 0.62 -0.50
C 3.21 -1.52 -0.55
C 1.40 -2.75 0.22
C -1.98 1.22 -1.81
H -1.07 0.29 1.40
H -0.21 -1.69 1.06
C 1.20 -0.26 0.28
H -0.08 -1.09 -1.89
C 2.39 -0.26 -0.68
H 0.81 1.75 -0.11
S -1.31 2.56 1.12
C 0.41 -1.58 0.17
H 4.00 -1.55 -1.29
H 2.01 -0.19 -1.70
C -0.43 2.57 2.66
C -0.53 -1.62 -1.05
C -2.05 0.45 -0.51
H -1.01 1.08 -2.30
H 0.87 -3.69 0.05
H 0.60 2.30 2.48
H -0.92 1.89 3.35
H -0.64 -2.66 -1.36
H -0.50 3.59 3.03
H -2.60 -1.33 -1.55
H 1.87 -2.79 1.21
O -2.71 2.68 1.39
H 3.67 -1.58 0.45
H 1.59 -0.21 1.31
H -2.76 0.88 -2.49
H -2.11 2.29 -1.65
O 2.41 -2.67 -0.77
H -2.30 -1.59 0.15
O -0.66 3.51 0.25
C -0.98 0.90 0.49
C -1.92 -1.07 -0.73

Structure: C[C@H]1CC[C@H]2COCC[C@H]2N[C@H]1S(C)(=O)=O

37
C11H21NO3S
H -1.12 -0.37 3.66
C -1.11 -1.47 1.17
H -1.95 -2.03 1.59
S 0.25 0.74 -2.49
H 0.94 2.23 2.43
C -0.65 0.25 2.91
O -1.10 0.36 -2.79
C -1.03 -1.77 -0.33
H 2.32 -2.54 -0.88
H 2.31 0.41 -3.61
H 1.96 -0.19 -1.23
H 0.27 -1.95 -2.00
H 1.26 1.44 0.11
H 1.69 -2.06 0.69
H -1.30 0.95 -0.39
H 1.14 -0.92 -3.93
C -0.69 0.97 0.51
C -0.13 2.48 2.46
H -2.34 0.24 1.61
C 0.36 -1.60 -0.96
C -1.27 0.01 1.54
C 1.27 0.15 -3.81
H -1.76 -1.18 -0.88
H 0.42 -0.01 2.86
C 1.41 -2.47 -0.27
C 0.89 -0.16 -1.02
H -0.22 3.07 0.38
H -0.24 3.47 2.87
H -1.30 -2.82 -0.48
H 1.04 -3.48 -0.11
N 0.70 0.60 0.18
H -1.78 2.71 1.12
O -0.79 1.59 3.34
H 0.92 0.67 -4.70
O 0.57 2.13 -2.27
C -0.73 2.39 1.06
H -0.21 -1.86 1.66

Structure: C[C@H]1CC[C@H]2COCC[C@H]2N[C@@H]1S(C)(=O)=O